Geometry and vibrations (calculated, gas phase, Å, at the energy minimum):

**N#C[C@H](O)/C=C/Cc1ccccc1, C11H11NO**

24
N#C[C@H](O)/C=C/Cc1ccccc1
N -0.13 -2.98 -3.92
C 0.10 -1.92 -3.51
C 0.41 -0.58 -2.96
O 1.74 -0.21 -3.26
C 0.12 -0.50 -1.49
C -0.26 -1.52 -0.72
C -0.53 -1.44 0.75
C -0.37 -0.07 1.34
C 0.87 0.35 1.83
C 1.03 1.64 2.34
C -0.05 2.51 2.37
C -1.29 2.10 1.89
C -1.44 0.81 1.38
H -0.21 0.13 -3.50
H 2.32 -0.74 -2.70
H 0.26 0.49 -1.07
H -0.40 -2.50 -1.18
H -1.54 -1.81 0.93
H 0.14 -2.15 1.26
H 1.71 -0.33 1.81
H 1.99 1.95 2.72
H 0.07 3.51 2.77
H -2.13 2.77 1.91
H -2.41 0.49 1.00

Vibrational wavenumbers, cm⁻¹: 27, 32, 58, 113, 127, 183, 200, 238, 302, 336, 350, 410, 426, 447, 504, 586, 608, 629, 693, 712, 771, 781, 830, 858, 860, 933, 954, 988, 1006, 1007, 1012, 1022, 1051, 1073, 1100, 1106, 1173, 1199, 1206, 1234, 1258, 1281, 1334, 1341, 1360, 1363, 1378, 1423, 1480, 1489, 1535, 1634, 1656, 1718, 2290, 3031, 3067, 3081, 3150, 3170, 3172, 3176, 3188, 3197, 3209, 3815
Zero-point energy: 508 kJ/mol
Entropy at 298.15 K (vibrations below 60 cm^-1 counted as 60): 460.8 J/(mol K)
Rotational constants (GHz): 1.758, 0.373, 0.349

**N#C[C@H](O)/C=C/OC(F)(F)F, C5H4F3NO2**

15
N#C[C@H](O)/C=C/OC(F)(F)F
N 1.27 2.31 -1.56
C 0.54 1.44 -1.76
C -0.41 0.33 -1.98
O -1.67 0.81 -2.39
C -0.51 -0.55 -0.77
C 0.12 -0.30 0.37
O -0.05 -1.16 1.44
C 0.62 -0.83 2.57
F 1.94 -0.80 2.36
F 0.26 0.36 3.03
F 0.35 -1.74 3.48
H -0.04 -0.26 -2.82
H -2.07 1.27 -1.65
H -1.15 -1.42 -0.86
H 0.78 0.54 0.54

Vibrational wavenumbers, cm⁻¹: 21, 57, 79, 109, 162, 205, 237, 316, 325, 362, 433, 456, 486, 587, 611, 627, 682, 720, 826, 867, 915, 955, 1073, 1098, 1188, 1223, 1247, 1264, 1305, 1328, 1353, 1386, 1427, 1740, 2291, 3086, 3203, 3207, 3813
Zero-point energy: 247 kJ/mol
Entropy at 298.15 K (vibrations below 60 cm^-1 counted as 60): 433.3 J/(mol K)
Rotational constants (GHz): 2.288, 0.509, 0.460

**N#C[C@H](O)/C=C/c1ccc(F)cc1, C10H8FNO**

21
N#C[C@H](O)/C=C/c1ccc(F)cc1
N 4.20 0.79 0.66
C 3.60 0.52 -0.28
C 2.80 0.20 -1.49
O 2.93 1.22 -2.46
C 1.36 -0.07 -1.15
C 0.83 0.06 0.06
C -0.58 -0.15 0.42
C -0.97 0.08 1.75
C -2.29 -0.09 2.15
C -3.21 -0.50 1.22
F -4.49 -0.67 1.59
C -2.87 -0.75 -0.10
C -1.55 -0.58 -0.49
H 3.25 -0.68 -1.95
H 2.47 2.00 -2.13
H 0.77 -0.36 -2.01
H 1.47 0.36 0.88
H -0.23 0.41 2.46
H -2.59 0.09 3.17
H -3.63 -1.08 -0.80
H -1.28 -0.77 -1.52

Vibrational wavenumbers, cm⁻¹: 15, 58, 82, 97, 147, 190, 230, 293, 330, 349, 380, 417, 425, 471, 521, 525, 591, 646, 666, 726, 802, 821, 827, 851, 873, 893, 958, 977, 1004, 1033, 1069, 1092, 1117, 1180, 1232, 1258, 1274, 1288, 1324, 1329, 1352, 1373, 1424, 1448, 1554, 1638, 1657, 1707, 2290, 3079, 3152, 3177, 3186, 3197, 3218, 3220, 3813
Zero-point energy: 412 kJ/mol
Entropy at 298.15 K (vibrations below 60 cm^-1 counted as 60): 453.2 J/(mol K)
Rotational constants (GHz): 2.366, 0.311, 0.280

**N#C/C=C/[C@H](O)CCO, C6H9NO2**

18
N#C/C=C/[C@H](O)CCO
N 1.57 4.49 1.36
C 1.41 3.35 1.24
C 1.22 1.94 1.09
C 0.06 1.43 0.69
C -0.17 -0.03 0.50
O 0.97 -0.73 0.93
C -0.53 -0.34 -0.95
C -1.06 -1.74 -1.16
O -0.04 -2.66 -0.75
H 2.06 1.30 1.32
H -0.78 2.08 0.47
H -1.04 -0.31 1.13
H 0.90 -1.63 0.58
H 0.36 -0.18 -1.56
H -1.30 0.36 -1.29
H -1.96 -1.89 -0.56
H -1.31 -1.90 -2.21
H -0.38 -3.55 -0.83

Vibrational wavenumbers, cm⁻¹: 49, 83, 124, 140, 192, 254, 283, 308, 315, 422, 481, 506, 528, 548, 690, 823, 871, 901, 954, 989, 998, 1042, 1102, 1113, 1154, 1219, 1244, 1263, 1308, 1315, 1326, 1358, 1391, 1445, 1467, 1475, 1529, 1696, 2276, 2952, 3018, 3046, 3068, 3102, 3177, 3220, 3764, 3864
Zero-point energy: 385 kJ/mol
Entropy at 298.15 K (vibrations below 60 cm^-1 counted as 60): 406.4 J/(mol K)
Rotational constants (GHz): 5.713, 0.627, 0.587